**Computed bond strengths (isolated molecules, 298.15 K, machine-learned potential, ±0.02 eV)**

CC(C)CNC(=O)C(N)N(C)C

bond	radicals formed	bond dissociation enthalpy (eV)
N-H	CC(C)C[N]C(=O)C(N)N(C)C + [H] (hydrogen atom)	4.767
C-H	[CH2]C(C)CNC(=O)C(N)N(C)C + [H] (hydrogen atom)	4.439
C-N	CC(C)C[NH] + CN(C)C(N)[C]=O	4.357
N-H	CC(C)CNC(=O)C([NH])N(C)C + [H] (hydrogen atom)	4.352
C-N	[CH2]C(C)C + CN(C)C(N)C([NH])=O	4.327
C-H	C[C](C)CNC(=O)C(N)N(C)C + [H] (hydrogen atom)	4.231
C-H	[CH2]N(C)C(N)C(=O)NCC(C)C + [H] (hydrogen atom)	4.092
C-H	CC(C)[CH]NC(=O)C(N)N(C)C + [H] (hydrogen atom)	4.049
C-C	[CH3] (methyl radical) + C[CH]CNC(=O)C(N)N(C)C	3.889
C-H	CC(C)CNC(=O)[C](N)N(C)C + [H] (hydrogen atom)	3.640
C-C	CC(C)CN[C]=O + CN(C)[CH]N	3.612
C-C	C[CH]C (isopropyl radical) + [CH2]NC(=O)C(N)N(C)C	3.544
C-N	CC(C)CNC(=O)[CH]N(C)C + [NH2] (amino radical)	3.468
C-N	C[N]C(N)C(=O)NCC(C)C + [CH3] (methyl radical)	3.457
C-N	CC(C)CNC(=O)[CH]N + C[N]C	3.099

C[Si](C)(C)c1ccco1 (2-trimethylsilylfuran)

bond	radicals formed	bond dissociation enthalpy (eV)
C-H	C[Si](C)(C)c1c[c]co1 + [H] (hydrogen atom)	5.188
C-H	C[Si](C)(C)c1[c]cco1 + [H] (hydrogen atom)	5.164
C-H	C[Si](C)(C)c1cc[c]o1 + [H] (hydrogen atom)	5.162
C-Si	C[Si](C)C + [c]1ccco1	4.908
C-H	[CH2][Si](C)(C)c1ccco1 + [H] (hydrogen atom)	4.411
C-Si	[CH3] (methyl radical) + C[Si](C)c1ccco1	3.982

CC(C)c1cocc1CN

bond	radicals formed	bond dissociation enthalpy (eV)
C-H	CC(C)c1co[c]c1CN + [H] (hydrogen atom)	5.171
C-H	CC(C)c1[c]occ1CN + [H] (hydrogen atom)	5.162
C-C	C[CH]C (isopropyl radical) + NCc1[c]coc1	4.677
C-H	[CH2]C(C)c1cocc1CN + [H] (hydrogen atom)	4.425
C-C	CC(C)c1[c]coc1 + [CH2]N	4.412
N-H	CC(C)c1cocc1C[NH] + [H] (hydrogen atom)	4.347
C-H	C[C](C)c1cocc1CN + [H] (hydrogen atom)	3.847
C-H	CC(C)c1cocc1[CH]N + [H] (hydrogen atom)	3.560
C-C	[CH3] (methyl radical) + C[CH]c1cocc1CN	3.350
C-N	[CH2]c1cocc1C(C)C + [NH2] (amino radical)	3.187

C=C(C)CC(=O)OCCC

bond	radicals formed	bond dissociation enthalpy (eV)
C-H	[CH]=C(C)CC(=O)OCCC + [H] (hydrogen atom)	4.875
C-H	[CH2]CCOC(=O)CC(=C)C + [H] (hydrogen atom)	4.414
C-C	C=[C]CC(=O)OCCC + [CH3] (methyl radical)	4.363
C-O	C=C(C)C[C]=O + CCC[O]	4.316
C-H	C=C(C)CC(=O)OC[CH]C + [H] (hydrogen atom)	4.313
C-H	C=C(C)CC(=O)O[CH]CC + [H] (hydrogen atom)	4.263
C-C	C=[C]C + [CH2]C(=O)OCCC	4.098
C-C	[CH2]COC(=O)CC(=C)C + [CH3] (methyl radical)	3.945
C-O	C=C(C)CC([O])=O + [CH2]CC	3.885
C-C	[CH2]OC(=O)CC(=C)C + [CH2]C (ethyl radical)	3.869
C-H	[CH2]C(=C)CC(=O)OCCC + [H] (hydrogen atom)	3.847
C-H	C=C(C)[CH]C(=O)OCCC + [H] (hydrogen atom)	3.651
C-C	[CH2]C(=C)C + CCCO[C]=O	3.447

C=NC(=O)COC(F)(F)F

bond	radicals formed	bond dissociation enthalpy (eV)
C-F	C=NC(=O)CO[C](F)F + [F] (fluorine atom)	5.564
C-O	C=NC(=O)C[O] + F[C](F)F	4.488
C-H	[CH]=NC(=O)COC(F)(F)F + [H] (hydrogen atom)	4.298
C-H	C=NC(=O)[CH]OC(F)(F)F + [H] (hydrogen atom)	3.930
C-O	[CH2]C(=O)N=C + [O]C(F)(F)F	3.871
C-N	C=[N] + O=[C]COC(F)(F)F	3.235
C-C	C=N[C]=O + [CH2]OC(F)(F)F	2.903

C=NOC(=O)CO

bond	radicals formed	bond dissociation enthalpy (eV)
O-H	C=NOC(=O)C[O] + [H] (hydrogen atom)	4.786
C-H	[CH]=NOC(=O)CO + [H] (hydrogen atom)	4.584
C-O	[CH2]C(=O)ON=C + [OH] (hydroxyl radical)	3.960
C-C	C=NO[C]=O + [CH2]O	3.860
C-H	C=NOC(=O)[CH]O + [H] (hydrogen atom)	3.659
C-O	C=N[O] + O=[C]CO	3.197
N-O	C=[N] + [O]C(=O)CO	2.299

C#CCCOC=CCl

bond	radicals formed	bond dissociation enthalpy (eV)
C-H	[C]#CCCOC=CCl + [H] (hydrogen atom)	5.791
C-C	[C]#C + [CH2]COC=CCl	5.448
C-H	C#CCCOC=[C]Cl + [H] (hydrogen atom)	4.768
C-H	C#CCCO[C]=CCl + [H] (hydrogen atom)	4.686
C-O	C#CCC[O] + [CH]=CCl	4.294
C-H	C#CC[CH]OC=CCl + [H] (hydrogen atom)	4.230
C-Cl	[CH]=COCCC#C + [Cl] (chlorine atom)	4.057
C-H	C#C[CH]COC=CCl + [H] (hydrogen atom)	3.916
C-C	C#C[CH2] + [CH2]OC=CCl	3.350
C-O	C#CC[CH2] + [O]C=CCl	2.657

C#CCCS

bond	radicals formed	bond dissociation enthalpy (eV)
C-H	[C]#CCCS + [H] (hydrogen atom)	5.783
C-C	[C]#C + [CH2]CS	5.392
C-H	C#CC[CH]S + [H] (hydrogen atom)	4.099
C-H	C#C[CH]CS + [H] (hydrogen atom)	3.853
S-H	C#CCC[S] + [H] (hydrogen atom)	3.796
C-S	C#CC[CH2] + [SH] (sulfanyl radical)	3.282
C-C	C#C[CH2] + [CH2]S	3.152